Conformers of COC(=O)c1coc(NC(C)=O)n1 (calculated, gas phase, atoms numbered as in the SMILES, hydrogens last, machine-learned potential, ±0.1 kcal/mol):

conformer	shape	energy above the lowest (kcal/mol)
1	C1-O2-C3-O4 0°; O2-C3-C5-C6 180°; O7-C8-N9-C10 180°; C8-N9-C10-C11 1°	0.00
2	C1-O2-C3-O4 0°; O2-C3-C5-C6 0°; O7-C8-N9-C10 180°; C8-N9-C10-C11 0°	0.24
3	C1-O2-C3-O4 0°; O2-C3-C5-C6 -180°; O7-C8-N9-C10 0°; C8-N9-C10-C11 0°	1.71
4	C1-O2-C3-O4 0°; O2-C3-C5-C6 0°; O7-C8-N9-C10 7°; C8-N9-C10-C11 -1°	2.18